Reaction thermochemistry, computed (gas phase, 298.15 K, machine-learned potential, ±0.04 eV):

{"reaction": "O=[N+]([O-])c1cncnc1CO + O ⇌ OCc1ccncn1 + O[N+](=O)[O-]", "type": "reverse of the nitration of the aromatic ring with nitric acid", "heat_of_reaction_ev": 1.057}
{"reaction": "C#Cc1cc(C(O)Cl)oc1C#N + Cl ⇌ C#Cc1cc(CO)oc1C#N + ClCl", "type": "reverse of the chlorination of a saturated carbon", "heat_of_reaction_ev": 1.319}
{"reaction": "COS(=O)(=O)c1cccc(Cc2cccc(Cl)c2)c1 + Cl ⇌ COS(=O)(=O)c1cccc(Cc2ccccc2)c1 + ClCl", "type": "reverse of the chlorination of the aromatic ring", "heat_of_reaction_ev": 1.209}
{"reaction": "CC(=O)Oc1cccc(NC(=O)CN)c1 + 2 O ⇌ CC(=O)Oc1cccc(NC(=O)C[N+](=O)[O-])c1 + 3 [H][H]", "type": "reverse of the reduction of the nitro group with hydrogen", "heat_of_reaction_ev": 4.728}
{"reaction": "C=C(C)CC(Cc1ccc(N)cc1)=NC + O ⇌ C=C(C)CC(=O)Cc1ccc(N)cc1 + CN", "type": "reverse of the imine formation with methylamine", "heat_of_reaction_ev": 0.027}
{"reaction": "CC(C)c1ccc2ccc([N+](=O)[O-])c(C(N)=O)c2c1 + O ⇌ CC(C)c1ccc2cccc(C(N)=O)c2c1 + O[N+](=O)[O-]", "type": "reverse of the nitration of the aromatic ring with nitric acid", "heat_of_reaction_ev": 1.154}